## Computed reaction thermochemistry (isolated molecules, 298.15 K, ±0.02 to 0.05 eV)

| reaction | type | reaction enthalpy (eV) |
| --- | --- | --- |
| CC#CCOC=O + hydrogen, [H][H] → CC=CCOC=O | hydrogenation of the C#C bond to C=C | -1.788 |
| CC#CCOC=O + methane, C → C#CCOC=O + ethane, CC | exchange of groups with methane | 0.331 |
| CC#CCOC=O + chlorine, ClCl → O=COCC#CCCl + hydrogen chloride, Cl | chlorination of a saturated carbon | -1.019 |
| CC#CCOC=O + water, O → CC#CCO + formic acid, O=CO | hydrolysis of the C(=O)-O bond | 0.142 |
| CC#CCOC=O + chlorine, ClCl → CC#CC(Cl)OC=O + hydrogen chloride, Cl | chlorination of a saturated carbon | -1.154 |
| CC#CCOC=O + methane, C → CC#CC + methyl formate, COC=O | exchange of groups with methane | 0.041 |
| CC#CCOC=O + hydrogen peroxide, OO → CC#CCOC(=O)O + water, O | oxidation of the C(=O)-H group with hydrogen peroxide | -3.513 |
| CC(=O)NN1CCC(C=O)CC1 + chlorine, ClCl → CC(=O)NN1CCC(C=O)C(Cl)C1 + hydrogen chloride, Cl | chlorination of a saturated carbon | -1.279 |
| CC(=O)NN1CCC(C=O)CC1 + hydroxylamine, NO → CC(=O)NN1CCC(C=NO)CC1 + water, O | oxime formation | -0.474 |
| CC(=O)NN1CCC(C=O)CC1 + methylamine, CN → CN=CC1CCN(NC(C)=O)CC1 + water, O | imine formation with methylamine | -0.218 |
| CC(=O)NN1CCC(C=O)CC1 + methanol, CO → COC(O)C1CCN(NC(C)=O)CC1 | addition of methanol to the carbonyl group | -0.527 |
| CC(=O)NN1CCC(C=O)CC1 + chlorine, ClCl → CC(=O)NN1CCC(C=O)CC1Cl + hydrogen chloride, Cl | chlorination of a saturated carbon | -1.478 |
| CC(=O)NN1CCC(C=O)CC1 + methane, C → formaldehyde, C=O + CC(=O)NN1CCC(C)CC1 | exchange of groups with methane | 0.391 |
| CC(=O)NN1CCC(C=O)CC1 + hydrogen peroxide, OO → CC(=O)NN1CCC(C(=O)O)CC1 + water, O | oxidation of the C(=O)-H group with hydrogen peroxide | -3.853 |
| CC(=O)NN1CCC(C=O)CC1 + hydrogen, [H][H] → CC(=O)NN1CCC(CO)CC1 | hydrogenation of the C=O bond | -0.689 |
| CC(=O)NCC(C)(C)N(Cc1cnc(N)nn1)C1CCCCC1 + chlorine, ClCl → CC(C)(CNC(=O)CCl)N(Cc1cnc(N)nn1)C1CCCCC1 + hydrogen chloride, Cl | chlorination of a saturated carbon | -1.042 |
| CC(=O)NCC(C)(C)N(Cc1cnc(N)nn1)C1CCCCC1 + chlorine, ClCl → CC(=O)NCC(C)(C)N(Cc1nnc(N)nc1Cl)C1CCCCC1 + hydrogen chloride, Cl | chlorination of the aromatic ring | -1.092 |
| CC(=O)NCC(C)(C)N(Cc1cnc(N)nn1)C1CCCCC1 + water, O → acetic acid, CC(=O)O + CC(C)(CN)N(Cc1cnc(N)nn1)C1CCCCC1 | hydrolysis of the C(=O)-N bond | 0.381 |
| CC(=O)NCC(C)(C)N(Cc1cnc(N)nn1)C1CCCCC1 + methane, C → ethane, CC + CC(=O)NCC(C)N(Cc1cnc(N)nn1)C1CCCCC1 | exchange of groups with methane | 0.137 |
| CC(=O)NCC(C)(C)N(Cc1cnc(N)nn1)C1CCCCC1 + chlorine, ClCl → CC(=O)NCC(C)(CCl)N(Cc1cnc(N)nn1)C1CCCCC1 + hydrogen chloride, Cl | chlorination of a saturated carbon | -1.126 |
| FC1CNCCO1 + chlorine, ClCl → FC1(Cl)CNCCO1 + hydrogen chloride, Cl | chlorination of a saturated carbon | -1.490 |
| FC1CNCCO1 + chlorine, ClCl → FC1CNC(Cl)CO1 + hydrogen chloride, Cl | chlorination of a saturated carbon | -1.463 |
| COC(CC(C)(C)C)=NC[SiH3] + hydrogen, [H][H] → COC(CC(C)(C)C)NC[SiH3] | hydrogenation of the C=N bond | -0.451 |
| COC(CC(C)(C)C)=NC[SiH3] + chlorine, ClCl → COC(=NC[SiH3])C(Cl)C(C)(C)C + hydrogen chloride, Cl | chlorination of a saturated carbon | -1.146 |
| COC(CC(C)(C)C)=NC[SiH3] + methane, C → isobutane, CC(C)C + CCC(=NC[SiH3])OC | exchange of groups with methane | 0.210 |
| COC(CC(C)(C)C)=NC[SiH3] + chlorine, ClCl → COC(CC(C)(C)C)=NC([SiH3])Cl + hydrogen chloride, Cl | chlorination of a saturated carbon | -1.261 |
| COC(CC(C)(C)C)=NC[SiH3] + methane, C → ethane, CC + COC(CC(C)C)=NC[SiH3] | exchange of groups with methane | 0.184 |
| CCNC(=O)NC1CO1 + water, O → ethylamine, CCN + O=C(O)NC1CO1 | hydrolysis of the C(=O)-N bond | 0.212 |
| CCNC(=O)NC1CO1 + methane, C → ethane, CC + CNC(=O)NC1CO1 | exchange of groups with methane | 0.206 |
| CCNC(=O)NC1CO1 + water, O → CCNC(=O)O + aminooxirane, NC1CO1 | hydrolysis of the C(=O)-N bond | 0.008 |
| CCNC(=O)NC1CO1 + chlorine, ClCl → CCNC(=O)NC1OC1Cl + hydrogen chloride, Cl | chlorination of a saturated carbon | -1.366 |
| CCNC(=O)NC1CO1 + chlorine, ClCl → CC(Cl)NC(=O)NC1CO1 + hydrogen chloride, Cl | chlorination of a saturated carbon | -1.391 |
| CCNC(=O)NC1CO1 + water, O → CCNC(=O)NC(O)CO | opening of the epoxide with water | -1.248 |
| C[Si](C)(C)C(O)COC(F)(F)F + chlorine, ClCl → C[Si](C)(CCl)C(O)COC(F)(F)F + hydrogen chloride, Cl | chlorination of a saturated carbon | -1.108 |
| C[Si](C)(C)C(O)COC(F)(F)F → C[Si](C)(C)C=COC(F)(F)F + water, O | loss of water | 0.215 |
| C[Si](C)(C)C(O)COC(F)(F)F + chlorine, ClCl → C[Si](C)(C)C(O)(Cl)COC(F)(F)F + hydrogen chloride, Cl | chlorination of a saturated carbon | -1.449 |
| C[Si](C)(C)C(O)COC(F)(F)F + methane, C → CC(O)[Si](C)(C)C + COC(F)(F)F | exchange of groups with methane | 0.303 |
| C[Si](C)(C)C(O)COC(F)(F)F → C[Si](C)(C)C(=O)COC(F)(F)F + hydrogen, [H][H] | loss of hydrogen from the alcohol | 0.900 |
| C[Si](C)(C)C(O)COC(F)(F)F + methane, C → CCOC(F)(F)F + C[Si](C)(C)CO | exchange of groups with methane | 0.274 |
| C=COCC=CBr + hydrogen, [H][H] → C=COCCCBr | hydrogenation of the C=C bond | -1.364 |
| C=COCC=CBr + hydrogen, [H][H] → CCOCC=CBr | hydrogenation of the C=C bond | -1.167 |
| C=COCC=CBr + bromine, BrBr → C=COCC(Br)C(Br)Br | addition of bromine to the C=C bond | -1.089 |
| C=COCC=CBr + hydrogen bromide, Br → C=COCC(Br)CBr | addition of hydrogen bromide to the C=C bond | -0.827 |
| C=COCC=CBr + water, O → C=COCCC(O)Br | addition of water to the C=C bond | -0.678 |
| C=COCC=CBr + 1,3-butadiene, C=CC=C → BrC=CCOC1CC=CCC1 | Diels-Alder reaction with 1,3-butadiene | -1.615 |
| C=COCC=CBr + hydrogen chloride, Cl → ClCCOCC=CBr | addition of hydrogen chloride to the C=C bond | -0.431 |
| C=COCC=CBr + chlorine, ClCl → C=COC(Cl)C=CBr + hydrogen chloride, Cl | chlorination of a saturated carbon | -1.294 |